Molecules relaxed and distorted: calculated positions (pm); atoms in the order of the SMILES, hydrogens last

CO[C@H]1C=C[C@H](C2CC2)C=C1:

126 zJ higher:
{"atoms": ["C", "O", "C", "C", "C", "C", "C", "C", "C", "C", "C", "H", "H", "H", "H", "H", "H", "H", "H", "H", "H", "H", "H", "H", "H"],
 "positions": [[-219.9, 63.8, 261.9], [-262.0, 125.6, 162.3], [-186.9, 117.4, 31.9], [-49.2, 173.3, 51.9], [62.6, 104.0, 29.7], [64.7, -37.4, -19.8], [142.8, -48.0, -149.2], [292.5, -58.2, -144.2], [209.7, -177.8, -183.8], [-73.0, -94.1, -36.1], [-184.9, -25.2, -14.1], [-119.7, 96.6, 290.3], [-289.1, 85.5, 342.7], [-217.6, -44.0, 244.3], [-239.4, 178.2, -42.3], [-44.2, 275.6, 86.9], [159.0, 150.9, 45.2], [118.7, -98.8, 53.8], [100.7, 8.4, -231.5], [338.7, -59.9, -46.5], [349.8, -8.5, -220.8], [201.4, -258.5, -112.4], [211.4, -208.6, -287.3], [-78.8, -196.8, -70.5], [-281.6, -71.6, -28.7]]}

Relaxed:
{"atoms": ["C", "O", "C", "C", "C", "C", "C", "C", "C", "C", "C", "H", "H", "H", "H", "H", "H", "H", "H", "H", "H", "H", "H", "H", "H"],
 "positions": [[-219.9, 63.8, 261.9], [-267.7, 134.0, 148.8], [-186.9, 117.4, 31.9], [-49.2, 173.3, 51.9], [62.6, 104.0, 29.7], [64.7, -37.4, -19.8], [142.8, -48.0, -149.2], [292.5, -58.2, -144.2], [209.7, -177.8, -183.8], [-73.0, -94.1, -36.1], [-184.9, -25.2, -14.1], [-119.7, 96.6, 290.3], [-289.1, 85.5, 342.7], [-217.6, -44.0, 244.3], [-239.4, 178.2, -42.3], [-44.2, 275.6, 86.9], [159.0, 150.9, 45.2], [118.7, -98.8, 53.8], [100.7, 8.4, -231.5], [338.7, -59.9, -46.5], [349.8, -8.5, -220.8], [201.4, -258.5, -112.4], [211.4, -208.6, -287.3], [-78.8, -196.8, -70.5], [-281.6, -71.6, -28.7]]}

OB(O)[C@@H]1C[C@@H]1F:

Relaxed:
{"atoms": ["O", "B", "O", "C", "C", "C", "F", "H", "H", "H", "H", "H", "H"],
 "positions": [[-31.0, -166.1, 183.1], [-57.2, -74.5, 85.9], [-180.8, -17.2, 81.9], [58.5, -39.2, -12.9], [99.4, 108.7, -25.2], [35.0, 38.8, -137.8], [-95.0, 74.9, -167.5], [-108.0, -180.9, 238.6], [-193.2, 37.1, 3.7], [140.1, -109.8, -18.0], [204.2, 133.0, -32.3], [38.3, 179.7, 28.4], [89.4, 15.5, -227.9]]}

195 zJ higher:
{"atoms": ["O", "B", "O", "C", "C", "C", "F", "H", "H", "H", "H", "H", "H"],
 "positions": [[-25.3, -179.1, 191.7], [-65.5, -84.9, 88.3], [-179.6, -20.3, 76.0], [63.3, -36.4, -11.8], [96.6, 109.0, -27.6], [32.5, 41.6, -131.7], [-95.6, 70.8, -168.3], [-107.9, -185.2, 245.2], [-192.6, 31.2, 5.0], [144.7, -101.1, -14.3], [205.0, 129.6, -34.4], [39.2, 183.1, 39.9], [90.0, 17.8, -231.3]]}

CP(C)C/C(=N\O)c1ccc(Cl)cc1:

Relaxed:
{"atoms": ["C", "P", "C", "C", "C", "N", "O", "C", "C", "C", "C", "Cl", "C", "C", "H", "H", "H", "H", "H", "H", "H", "H", "H", "H", "H", "H", "H"],
 "positions": [[27.8, 139.7, -183.0], [-145.6, 174.9, -133.6], [-226.4, 28.2, -208.1], [-144.2, 129.2, 47.3], [-98.6, -9.0, 79.9], [-178.0, -109.2, 94.3], [-312.3, -72.6, 77.2], [45.3, -41.2, 94.4], [137.1, 54.6, 137.3], [272.0, 23.7, 150.7], [315.4, -104.4, 120.1], [483.4, -143.3, 134.9], [226.1, -201.8, 77.2], [91.8, -169.7, 64.6], [58.0, 36.6, -164.8], [36.6, 160.6, -289.7], [96.1, 206.3, -130.4], [-180.9, -65.6, -175.7], [-332.0, 26.8, -182.4], [-217.0, 36.6, -316.3], [-246.0, 143.9, 83.1], [-81.3, 203.7, 95.8], [-357.8, -154.9, 96.6], [104.6, 154.6, 162.1], [342.7, 98.0, 184.3], [261.8, -300.9, 53.5], [21.4, -244.3, 30.7]]}

1046 zJ higher:
{"atoms": ["C", "P", "C", "C", "C", "N", "O", "C", "C", "C", "C", "Cl", "C", "C", "H", "H", "H", "H", "H", "H", "H", "H", "H", "H", "H", "H", "H"],
 "positions": [[29.9, 120.3, -184.2], [-148.6, 160.2, -127.6], [-229.6, 23.6, -196.5], [-144.1, 129.8, 66.1], [-101.0, 1.3, 84.8], [-161.1, -110.4, 78.2], [-308.6, -66.1, 64.8], [44.9, -52.6, 95.7], [140.8, 44.4, 123.6], [271.8, 33.7, 136.0], [310.3, -96.4, 122.9], [482.4, -144.4, 141.3], [216.2, -203.7, 66.9], [84.9, -174.0, 73.6], [61.0, 30.3, -159.5], [32.7, 154.3, -304.7], [102.9, 207.9, -130.0], [-167.5, -59.0, -172.6], [-318.9, 36.6, -190.0], [-212.4, 36.3, -305.5], [-256.0, 160.7, 86.7], [-90.8, 196.2, 111.4], [-347.4, -144.7, 110.8], [116.1, 166.4, 145.8], [330.8, 95.9, 182.0], [280.9, -291.0, 49.3], [29.5, -244.4, 31.3]]}

C=COC[C@@H]1CO1:

757 zJ higher:
{"atoms": ["C", "C", "O", "C", "C", "C", "O", "H", "H", "H", "H", "H", "H", "H", "H"],
 "positions": [[-91.0, 11.8, -240.9], [-134.4, -64.9, -157.2], [-66.1, -67.5, -29.0], [49.6, 7.8, -10.5], [96.4, -55.2, 123.0], [63.1, 39.8, 249.9], [180.7, 59.8, 176.2], [-23.6, 87.7, -241.8], [-158.6, 26.4, -339.1], [-201.8, -129.0, -166.5], [26.6, 102.7, -19.8], [109.0, -25.9, -83.0], [117.6, -134.0, 155.2], [-12.7, 129.6, 229.3], [66.8, -2.7, 342.8]]}

Relaxed:
{"atoms": ["C", "C", "O", "C", "C", "C", "O", "H", "H", "H", "H", "H", "H", "H", "H"],
 "positions": [[-97.9, 23.2, -247.6], [-132.5, -62.2, -151.3], [-71.7, -80.3, -31.5], [42.3, 0.1, -7.8], [95.1, -36.3, 127.4], [57.9, 41.3, 245.1], [185.7, 58.9, 182.6], [-13.9, 90.3, -240.4], [-157.2, 25.6, -337.6], [-217.3, -128.3, -160.7], [16.1, 106.3, -10.0], [117.8, -18.5, -84.7], [124.4, -139.8, 140.5], [-10.1, 124.8, 233.5], [61.2, -5.0, 342.7]]}

OCCC1=C[C@@H](Oc2ccccc2)C1:

Relaxed:
{"atoms": ["O", "C", "C", "C", "C", "C", "O", "C", "C", "C", "C", "C", "C", "C", "H", "H", "H", "H", "H", "H", "H", "H", "H", "H", "H", "H", "H", "H"],
 "positions": [[41.3, 354.2, -195.2], [31.5, 259.4, -299.7], [144.8, 157.2, -294.9], [136.3, 77.6, -169.8], [203.4, 76.8, -53.5], [119.6, -32.7, 6.2], [51.2, 10.2, 122.2], [-37.4, -77.1, 178.1], [-69.8, -201.1, 123.9], [-162.3, -282.3, 189.6], [-222.4, -240.8, 307.4], [-189.5, -116.3, 360.6], [-97.6, -34.6, 296.6], [37.5, -29.7, -126.7], [45.7, 306.0, -112.2], [-65.1, 207.9, -296.7], [36.3, 316.2, -392.4], [136.9, 91.4, -381.8], [240.2, 209.6, -299.8], [288.3, 131.8, -15.5], [170.9, -127.1, 25.9], [-24.9, -235.1, 31.9], [-187.1, -378.5, 147.1], [-294.0, -304.4, 357.4], [-235.4, -82.7, 452.4], [-70.7, 62.1, 336.6], [-65.2, 3.6, -111.5], [37.8, -121.5, -185.6]]}

653 zJ higher:
{"atoms": ["O", "C", "C", "C", "C", "C", "O", "C", "C", "C", "C", "C", "C", "C", "H", "H", "H", "H", "H", "H", "H", "H", "H", "H", "H", "H", "H", "H"],
 "positions": [[40.0, 350.1, -196.6], [29.4, 260.4, -308.4], [153.0, 155.5, -301.3], [135.6, 66.8, -162.0], [203.5, 79.5, -49.5], [114.2, -42.6, 8.3], [51.1, 7.5, 123.5], [-26.0, -91.9, 179.3], [-62.2, -218.8, 122.9], [-170.9, -283.4, 188.9], [-230.7, -246.8, 317.8], [-187.0, -125.7, 364.7], [-106.4, -34.1, 288.2], [33.3, -19.3, -126.1], [26.2, 297.5, -108.5], [-54.0, 221.5, -283.5], [40.6, 321.5, -392.0], [138.5, 98.1, -380.2], [248.4, 212.8, -303.9], [292.0, 139.4, -22.4], [176.7, -123.4, 34.4], [-31.8, -238.6, 26.4], [-191.5, -375.7, 137.5], [-288.4, -306.1, 373.7], [-229.3, -84.3, 455.6], [-78.6, 61.1, 342.0], [-78.9, 3.4, -104.9], [42.0, -112.8, -195.5]]}

NC(=O)c1cccc(/C=C\CCl)c1:

Relaxed:
{"atoms": ["N", "C", "O", "C", "C", "C", "C", "C", "C", "C", "C", "Cl", "C", "H", "H", "H", "H", "H", "H", "H", "H", "H", "H"],
 "positions": [[161.5, -217.0, -147.0], [29.9, -245.5, -127.4], [-19.0, -351.5, -161.8], [-52.6, -138.6, -62.2], [-180.1, -173.1, -18.0], [-260.6, -77.5, 42.5], [-214.2, 52.4, 59.8], [-85.9, 88.1, 17.6], [-36.6, 225.5, 36.6], [86.8, 260.3, 75.7], [192.8, 165.1, 118.4], [315.5, 137.3, -11.6], [-6.8, -8.2, -45.3], [218.5, -291.2, -183.2], [206.6, -138.6, -103.8], [-214.1, -274.5, -33.3], [-359.8, -104.1, 76.1], [-277.3, 126.7, 107.1], [-107.8, 304.9, 17.6], [111.7, 365.5, 81.5], [152.6, 67.5, 143.4], [249.5, 204.3, 202.3], [89.0, 22.2, -85.0]]}

764 zJ higher:
{"atoms": ["N", "C", "O", "C", "C", "C", "C", "C", "C", "C", "C", "Cl", "C", "H", "H", "H", "H", "H", "H", "H", "H", "H", "H"],
 "positions": [[164.0, -217.2, -129.6], [31.4, -256.1, -125.3], [-18.8, -356.3, -168.7], [-55.1, -132.0, -56.4], [-183.0, -166.4, -23.5], [-255.0, -76.0, 50.0], [-209.6, 49.9, 52.3], [-89.5, 98.0, 15.7], [-31.2, 217.5, 43.0], [77.8, 265.7, 75.7], [191.9, 167.7, 122.4], [321.3, 128.6, -4.6], [-0.1, 5.1, -47.2], [209.0, -291.1, -197.8], [189.9, -126.3, -103.9], [-220.0, -292.1, -28.5], [-362.7, -104.5, 69.9], [-282.4, 121.6, 105.5], [-110.9, 299.6, 20.7], [102.9, 355.3, 79.0], [148.4, 48.5, 143.8], [250.6, 210.5, 194.4], [96.0, 17.2, -82.2]]}